Conformers, calculated (gas phase, atoms numbered as in the SMILES, hydrogens last, ±0.004 eV)

**CN(C)[C@H]1C[C@@H]2CCCN[C@]2(N(C)C)C1**

| conformer | shape | relative energy (eV) |
| --- | --- | --- |
| 1 | C1-N2-C4-C5 166°; N10-C11-N12-C13 78°; C5 on C6 equatorial; N12 on C11 equatorial; C15 on C11 axial | 0.000 |
| 2 | C1-N2-C4-C5 -72°; N10-C11-N12-C13 -52°; C5 on C6 axial; N12 on C11 axial; C15 on C11 equatorial | 0.041 |
| 3 | C1-N2-C4-C5 -177°; N10-C11-N12-C13 -60° | 0.056 |
| 4 | C1-N2-C4-C5 63°; N10-C11-N12-C13 64° | 0.059 |
| 5 | C1-N2-C4-C5 170°; N10-C11-N12-C13 -64° | 0.110 |

**CN(C)[C@H]1C[C@@H]2CCCN[C@@]2(N(C)C)C1**

| conformer | shape | relative energy (eV) |
| --- | --- | --- |
| 1 | C1-N2-C4-C5 -174°; N10-C11-N12-C13 -165°; C5 on C6 equatorial; N12 on C11 axial; C15 on C11 equatorial | 0.000 |
| 2 | C1-N2-C4-C5 -63°; N10-C11-N12-C13 -173°; C5 on C6 equatorial; N12 on C11 axial; C15 on C11 equatorial | 0.035 |
| 3 | C1-N2-C4-C5 68°; N10-C11-N12-C13 -90°; C5 on C6 equatorial; N12 on C11 axial; C15 on C11 equatorial | 0.045 |
| 4 | C1-N2-C4-C5 72°; N10-C11-N12-C13 45°; C5 on C6 equatorial; N12 on C11 axial; C15 on C11 equatorial | 0.085 |
| 5 | C1-N2-C4-C5 -63°; N10-C11-N12-C13 -89°; C5 on C6 equatorial; N12 on C11 axial; C15 on C11 equatorial | 0.089 |

**CN(C)[C@H]1C[C@H]2CCNCC[C@H]2N1**

| conformer | shape | relative energy (eV) |
| --- | --- | --- |
| 1 | C1-N2-C4-C5 56° | 0.000 |
| 2 | C1-N2-C4-C5 -53° | 0.021 |
| 3 | C1-N2-C4-C5 172° | 0.061 |
| 4 | C1-N2-C4-C5 56° | 0.063 |
| 5 | C1-N2-C4-C5 63° | 0.082 |